## Reaction enthalpies from bond strengths, calculated (gas phase, 298.15 K, bond dissociation enthalpies in kcal/mol, ±0.5 kcal/mol)

O=C(O)c1csc(O)n1 + C → Cc1csc(O)n1 + O=CO; broken C-C in O=C(O)c1csc(O)n1 107.7, C-H in C 104.7; formed C-C in Cc1csc(O)n1 107.4, C-H in O=CO 98.4; ΔH 212.4 - 205.8 = 6.6 kcal/mol

O=C(O)c1nc(O)cs1 + C → CC(=O)O + Oc1cscn1; broken C-C in O=C(O)c1nc(O)cs1 104.7, C-H in C 104.7; formed C-C in CC(=O)O 93.8, C-H in Oc1cscn1 112.8; ΔH 209.4 - 206.6 = 2.8 kcal/mol

O=Cc1csc(C=O)n1 + ClCl → O=CCl + O=Cc1csc(Cl)n1; broken C-C in O=Cc1csc(C=O)n1 97.3, Cl-Cl in ClCl 57.8; formed C-Cl in O=CCl 82.9, C-Cl in O=Cc1csc(Cl)n1 93.2; ΔH 155.1 - 176.1 = -21.0 kcal/mol

O=Cc1csc(CO)n1 + ClCl → O=Cc1csc(C(O)Cl)n1 + Cl; broken C-H in O=Cc1csc(CO)n1 79.3, Cl-Cl in ClCl 57.8; formed C-Cl in O=Cc1csc(C(O)Cl)n1 65.8, H-Cl in Cl 103.0; ΔH 137.1 - 168.8 = -31.7 kcal/mol

O=Cc1cscn1 + OO → Oc1cscn1 + O=CO; broken C-C in O=Cc1cscn1 100.5, O-O in OO 50.1; formed C-O in Oc1cscn1 115.5, C-O in O=CO 109.2; ΔH 150.6 - 224.7 = -74.1 kcal/mol

O=Cc1nc(Br)cs1 + O → O=CO + Brc1cscn1; broken C-C in O=Cc1nc(Br)cs1 98.0, O-H in O 118.6; formed C-O in O=CO 109.2, C-H in Brc1cscn1 112.4; ΔH 216.6 - 221.6 = -5.0 kcal/mol